Computed conformers (isolated molecules, atoms numbered as in the SMILES, hydrogens last, ±0.4 kJ/mol):

FC(F)(F)O[C@H]1C=C1CCl

| conformer | shape | relative energy (kJ/mol) |
| --- | --- | --- |
| 1 | F1-C2-O5-C6 180°; C2-O5-C6-C7 -147°; C7-C8-C9-Cl10 -1° | 0.0 |
| 2 | F1-C2-O5-C6 -59°; C2-O5-C6-C7 -144°; C7-C8-C9-Cl10 -125° | 2.2 |
| 3 | F1-C2-O5-C6 -63°; C2-O5-C6-C7 83°; C7-C8-C9-Cl10 -1° | 2.8 |
| 4 | F1-C2-O5-C6 -63°; C2-O5-C6-C7 84°; C7-C8-C9-Cl10 -125° | 4.3 |
| 5 | F1-C2-O5-C6 54°; C2-O5-C6-C7 -167°; C7-C8-C9-Cl10 110° | 10.0 |

FC(F)(F)O[C@H]1C=C1S

| conformer | shape | relative energy (kJ/mol) |
| --- | --- | --- |
| 1 | F1-C2-O5-C6 -62°; C2-O5-C6-C7 -154°; C7-C8-S9-H12 177° | 0.0 |
| 2 | F1-C2-O5-C6 -62°; C2-O5-C6-C7 -154°; C7-C8-S9-H12 0° | 2.9 |
| 3 | F1-C2-O5-C6 58°; C2-O5-C6-C7 85°; C7-C8-S9-H12 -180° | 3.5 |
| 4 | F1-C2-O5-C6 -62°; C2-O5-C6-C7 84°; C7-C8-S9-H12 2° | 4.5 |

FC(F)(F)c1ccc([C@H]2C=C2Br)cc1

| conformer | shape | relative energy (kJ/mol) |
| --- | --- | --- |
| 1 | F1-C2-C5-C6 -174°; C7-C8-C9-C10 -35° | 0.0 |
| 2 | F1-C2-C5-C6 -91°; C7-C8-C9-C10 -120° | 12.2 |

FC(F)(F)c1ccc([C@H]2C=C2C2CC2)cc1

| conformer | shape | relative energy (kJ/mol) |
| --- | --- | --- |
| 1 | F1-C2-C5-C6 7°; C7-C8-C9-C10 155°; C10-C11-C12-C13 -149° | 0.0 |
| 2 | F1-C2-C5-C6 -73°; C7-C8-C9-C10 -32°; C10-C11-C12-C13 36° | 8.2 |
| 3 | F1-C2-C5-C6 30°; C7-C8-C9-C10 -118°; C10-C11-C12-C13 -2° | 20.6 |
| 4 | F1-C2-C5-C6 -153°; C7-C8-C9-C10 64°; C10-C11-C12-C13 57° | 20.9 |
| 5 | F1-C2-C5-C6 121°; C7-C8-C9-C10 59°; C10-C11-C12-C13 -50° | 22.4 |

FC(F)C1=C[C@H]1Br

| conformer | shape | relative energy (kJ/mol) |
| --- | --- | --- |
| 1 | F1-C2-C4-C5 13° | 0.0 |
| 2 | F1-C2-C4-C5 -122° | 4.3 |

FC(F)C1=C[C@H]1Cc1ccccc1

| conformer | shape | relative energy (kJ/mol) |
| --- | --- | --- |
| 1 | F1-C2-C4-C5 -131°; C5-C6-C7-C8 22°; C6-C7-C8-C9 -86° | 0.0 |
| 2 | F1-C2-C4-C5 -3°; C5-C6-C7-C8 154°; C6-C7-C8-C9 -86° | 1.2 |
| 3 | F1-C2-C4-C5 -123°; C5-C6-C7-C8 -86°; C6-C7-C8-C9 -89° | 2.2 |
| 4 | F1-C2-C4-C5 -123°; C5-C6-C7-C8 -84°; C6-C7-C8-C9 -85° | 2.9 |